# Calculated bond lengths and angles (gas phase, atoms numbered as in the SMILES, hydrogens last)

## NC(=O)[C@H]1C[C@H](F)C[C@@H]1O

bond,length (Å)
N1-C2,1.358
C2=O3,1.218
C2-C4,1.515
C4-C5,1.539
C5-C6,1.514
C6-F7,1.413
C6-C8,1.512
C8-C9,1.528
C9-O10,1.415
C9-C4,1.562

angle,value (degrees)
N1-C2-O3,122.3
N1-C2-C4,115.0
O3-C2-C4,122.6
C2-C4-C5,111.9
C2-C4-C9,108.9
C5-C4-C9,105.9
C4-C5-C6,105.5
C5-C6-F7,108.7
C5-C6-C8,104.0
F7-C6-C8,108.1
C6-C8-C9,103.4
C8-C9-O10,112.7
C8-C9-C4,103.7
O10-C9-C4,111.8

## NC(=O)[C@H]1C[C@@H](F)C[C@@H]1O

bond,length (Å)
N1-C2,1.358
C2=O3,1.216
C2-C4,1.520
C4-C5,1.535
C5-C6,1.529
C6-F7,1.399
C6-C8,1.516
C8-C9,1.523
C9-O10,1.423
C9-C4,1.533

angle,value (degrees)
N1-C2-O3,123.0
N1-C2-C4,113.7
O3-C2-C4,123.3
C2-C4-C5,114.1
C2-C4-C9,113.4
C5-C4-C9,105.1
C4-C5-C6,106.0
C5-C6-F7,109.1
C5-C6-C8,105.3
F7-C6-C8,107.8
C6-C8-C9,102.5
C8-C9-O10,114.8
C8-C9-C4,103.0
O10-C9-C4,109.2

## NC(=O)[C@H]1C[C@H](N)[C@@H](OCN(C/C=C/O)c2nn[nH]n2)CCCS1

bond,length (Å)
N1-C2,1.352
C2=O3,1.224
C2-C4,1.520
C4-C5,1.522
C5-C6,1.532
C6-N7,1.459
C6-C8,1.557
C8-O9,1.420
O9-C10,1.422
C10-N11,1.429
N11-C12,1.476
C12-C13,1.490
C13=C14,1.333
C14-O15,1.350
N11-C16,1.373
C16:N17,1.361
N17:N18,1.309
N18:N19,1.310
N19:N20,1.332
C8-C21,1.529
C21-C22,1.526
C22-C23,1.523
C23-S24,1.815
S24-C4,1.824
N20:C16,1.330

angle,value (degrees)
N1-C2-O3,121.7
N1-C2-C4,115.5
O3-C2-C4,122.8
C2-C4-C5,110.5
C2-C4-S24,107.2
C5-C4-S24,116.7
C4-C5-C6,117.5
C5-C6-N7,111.1
C5-C6-C8,116.3
N7-C6-C8,114.5
C6-C8-O9,111.8
C6-C8-C21,119.2
O9-C8-C21,107.0
C8-O9-C10,114.3

## NC(=O)[C@H]1C[C@@H](N)[C@@H]1OCO

bond,length (Å)
N1-C2,1.352
C2=O3,1.224
C2-C4,1.505
C4-C5,1.550
C5-C6,1.540
C6-N7,1.441
C6-C8,1.537
C8-O9,1.394
O9-C10,1.418
C10-O11,1.386
C8-C4,1.546

angle,value (degrees)
N1-C2-O3,121.6
N1-C2-C4,115.5
O3-C2-C4,122.9
C2-C4-C5,119.5
C2-C4-C8,117.9
C5-C4-C8,87.6
C4-C5-C6,88.0
C5-C6-N7,117.3
C5-C6-C8,88.3
N7-C6-C8,122.8
C6-C8-O9,114.9
C6-C8-C4,88.3
O9-C8-C4,120.3
C8-O9-C10,113.5

## NC(=O)[C@H]1C[C@H](N)C[C@@H]2NC[C@@H](CC[C@H]3C[C@H]4CCC[C@@H]34)SC[C@@H]21

bond,length (Å)
N1-C2,1.359
C2=O3,1.219
C2-C4,1.518
C4-C5,1.528
C5-C6,1.523
C6-N7,1.465
C6-C8,1.534
C8-C9,1.529
C9-N10,1.469
N10-C11,1.460
C11-C12,1.524
C12-C13,1.528
C13-C14,1.526
C14-C15,1.515
C15-C16,1.546
C16-C17,1.548
C17-C18,1.524
C18-C19,1.531
C19-C20,1.533
C20-C21,1.534
C12-S22,1.823
S22-C23,1.812
C23-C24,1.531
C24-C4,1.533
C24-C9,1.531
C21-C15,1.557
C21-C17,1.564

angle,value (degrees)
N1-C2-O3,122.5
N1-C2-C4,115.5
O3-C2-C4,122.0
C2-C4-C5,109.0
C2-C4-C24,109.1
C5-C4-C24,110.7
C4-C5-C6,111.5
C5-C6-N7,109.8
C5-C6-C8,109.3
N7-C6-C8,115.3
C6-C8-C9,114.3
C8-C9-N10,110.4
C8-C9-C24,110.5
N10-C9-C24,112.3

## NC(=O)[C@H]1C[C@@H](N)C[C@H]2NC[C@H](CC[C@@H]3C[C@H]4CCC[C@H]43)SC[C@H]21

bond,length (Å)
N1-C2,1.355
C2=O3,1.221
C2-C4,1.532
C4-C5,1.545
C5-C6,1.540
C6-N7,1.461
C6-C8,1.520
C8-C9,1.529
C9-N10,1.474
N10-C11,1.464
C11-C12,1.519
C12-C13,1.529
C13-C14,1.529
C14-C15,1.518
C15-C16,1.548
C16-C17,1.548
C17-C18,1.527
C18-C19,1.531
C19-C20,1.532
C20-C21,1.527
C12-S22,1.815
S22-C23,1.808
C23-C24,1.524
C24-C4,1.537
C24-C9,1.548
C21-C15,1.551
C21-C17,1.564

angle,value (degrees)
N1-C2-O3,122.1
N1-C2-C4,118.8
O3-C2-C4,119.1
C2-C4-C5,109.7
C2-C4-C24,119.6
C5-C4-C24,109.4
C4-C5-C6,113.3
C5-C6-N7,114.0
C5-C6-C8,110.0
N7-C6-C8,109.8
C6-C8-C9,111.2
C8-C9-N10,109.3
C8-C9-C24,110.3
N10-C9-C24,113.9